## Acidities, calculated (gas phase, 298.15 K, ±0.4 kcal/mol)

### CPCC(C)=O

ion formed	atom	deprotonation enthalpy (kcal/mol)
CP[CH-]C(C)=O	C	355.5
[CH2-]C(=O)CPC	C	364.4

### C=NC(=O)CC(C)C

ion formed	atom	deprotonation enthalpy (kcal/mol)
C=NC(=O)[CH-]C(C)C	C	359.2

### NCCOC=O

ion formed	atom	deprotonation enthalpy (kcal/mol)
[NH-]CCOC=O	N	385.3